Molecules in contact (computed, isolated molecules, best geometry found, against the relaxed molecules far apart, from a machine-learned potential, ±0.1 kcal/mol)

{"pair": "O=COCCBr with S", "energy_gained_on_contact_kcal_per_mol": 3.4, "closest_contact": "O···H 2.27 Å"}
{"pair": "CC(=O)/C=C/N with CCl", "energy_gained_on_contact_kcal_per_mol": 3.9, "closest_contact": "O···H 2.27 Å"}
{"pair": "COCC1C=C1 with c1ccncc1", "energy_gained_on_contact_kcal_per_mol": 4.4, "closest_contact": "H···N 2.33 Å"}
{"pair": "C#CCCN=C with c1ccncc1", "energy_gained_on_contact_kcal_per_mol": 4.6, "closest_contact": "N···H 2.48 Å"}
{"pair": "C=CN with Oc1ccccc1", "energy_gained_on_contact_kcal_per_mol": 4.6, "closest_contact": "H···O 2.14 Å"}
{"pair": "NC(=O)NC=O with CC(N)=O", "energy_gained_on_contact_kcal_per_mol": 17.0, "closest_contact": "H···O 1.77 Å"}